Calculated positions (Å) and forces (eV/Å, ±0.009), a distorted molecule. Atoms in the order of the SMILES, hydrogens last

C=C[C@H](S/C=C/C(=O)OC)C(C)(C)C:

Energy above the relaxed shape: 2.06 eV

atom x y z Fx Fy Fz
C1 -2.52 -0.80 0.79 8.76 -1.06 -1.98
C2 -1.66 -0.59 -0.37 -6.57 0.08 1.48
C3 -0.31 -1.03 -0.55 1.80 -1.21 2.24
S4 0.70 0.43 -1.02 -0.59 0.63 2.20
C5 0.47 1.32 0.57 2.25 1.24 -2.68
C6 1.12 2.51 0.77 -2.97 -2.97 2.94
C7 0.86 3.04 2.14 1.58 3.69 0.37
O8 0.18 2.68 3.05 -0.52 -1.15 -0.10
O9 1.56 4.28 2.28 -0.24 -1.73 -1.92
C10 1.38 5.01 3.47 -0.47 -0.63 0.18
C11 -0.06 -2.21 -1.48 1.66 3.75 -3.92
C12 -0.90 -3.35 -1.24 -2.67 -0.47 1.70
C13 1.44 -2.56 -1.52 -0.61 0.46 0.28
C14 -0.44 -1.66 -2.99 -0.57 -1.88 1.07
H15 -1.93 -1.12 1.73 -1.23 0.26 -1.33
H16 -3.40 -0.38 0.91 -3.90 1.51 0.13
H17 -2.22 -0.21 -1.28 0.96 -0.28 1.22
H18 0.02 -1.37 0.48 0.10 0.46 -1.00
H19 -0.11 0.92 1.37 -0.57 -0.53 0.24
H20 1.77 3.00 0.16 1.46 1.16 -1.64
H21 1.79 4.40 4.27 0.02 0.35 0.39
H22 1.91 5.95 3.34 -0.13 -0.14 0.17
H23 0.30 5.15 3.64 0.24 0.23 0.16
H24 -1.98 -3.02 -1.29 0.93 -0.61 0.00
H25 -0.71 -4.13 -1.91 0.13 -0.95 -1.04
H26 -0.74 -3.75 -0.24 -0.02 -0.13 0.40
H27 1.53 -3.35 -2.25 0.34 -0.46 0.05
H28 1.71 -2.90 -0.51 0.41 0.08 -0.59
H29 2.09 -1.72 -1.89 -0.57 -0.63 0.62
H30 -1.53 -1.38 -3.02 1.13 -0.21 -0.14
H31 0.20 -0.87 -3.32 0.25 0.77 0.07
H32 -0.25 -2.50 -3.70 -0.41 0.39 0.45

Bond to hydrogen, length, relaxed length, force on H away from its neighbour:
C1–H15 1.16 1.09 -1.78
C1–H16 0.98 1.07 4.15
C2–H17 1.13 1.08 -1.55
C3–H18 1.13 1.09 -1.02
C5–H19 1.07 1.08 0.69
C6–H20 1.02 1.08 2.48
C10–H21 1.09 1.09 0.10
C10–H22 1.09 1.08 -0.20
C10–H23 1.10 1.08 -0.18
C12–H24 1.13 1.10 -1.07
C12–H25 1.05 1.09 1.40
C12–H26 1.09 1.09 0.41
C13–H27 1.08 1.09 0.33
C13–H28 1.10 1.10 -0.47
C13–H29 1.12 1.09 -1.00
C14–H30 1.13 1.09 -1.14
C14–H31 1.07 1.09 0.70
C14–H32 1.12 1.09 -0.65